# Calculated bonds broken and formed (gas phase, 298.15 K, bond dissociation enthalpies in kcal/mol, from a machine-learned potential, ±0.5 kcal/mol)

CSCC#CCCN + hydrogen, [H][H] -> CCC#CCSC + ammonia, N
Broken: C-N in CSCC#CCCN 87.8, H-H in hydrogen, [H][H] 104.1
Formed: C-H in CCC#CCSC 102.4, N-H in ammonia, N 107.2
ΔH = 191.9 - 209.6 = -17.7 kcal/mol